**Proton affinities (calculated, isolated molecules, 298.15 K, ±0.5 kcal/mol)**

N#CCNc1cccc(C(N)=O)c1

| ion formed | atom | proton affinity (kcal/mol) |
| --- | --- | --- |
| N#CCNc1cccc(C(N)=[OH+])c1 | O | 216.8 |
| N#CC[NH2+]c1cccc(C(N)=O)c1 | N | 204.0 |
| [NH+]#CCNc1cccc(C(N)=O)c1 | N | 191.7 |

N#CCNc1cccc(C=O)c1

| ion formed | atom | proton affinity (kcal/mol) |
| --- | --- | --- |
| N#CCNc1cccc(C=[OH+])c1 | O | 202.2 |
| N#CC[NH2+]c1cccc(C=O)c1 | N | 200.9 |
| [NH+]#CCNc1cccc(C=O)c1 | N | 189.3 |

N#CCNc1cccc(CN)c1

| ion formed | atom | proton affinity (kcal/mol) |
| --- | --- | --- |
| N#CCNc1cccc(C[NH3+])c1 | N | 228.4 |
| N#CC[NH2+]c1cccc(CN)c1 | N | 209.4 |
| [NH+]#CCNc1cccc(CN)c1 | N | 192.5 |